# Electron affinities of radicals (computed, gas phase, 298.15 K, ±0.4 kcal/mol)

radical	anion	electron affinity (kcal/mol)
[NH]C(=O)C=CO	[NH-]C(=O)C=CO	75.3
NC(=O)C=C[O]	NC(=O)C=C[O-]	66.2
[O]C=C[N+](=O)[O-]	O=[N+]([O-])C=C[O-]	81.1
[O]C=CB(O)O	[O-]C=CB(O)O	61.3
[O]B(O)C=CO	[O-]B(O)C=CO	77.6
[O]C=CCc1ccccc1	[O-]C=CCc1ccccc1	45.8
[O]C=CCl	[O-]C=CCl	48.2
[O]C=COC(F)(F)F	[O-]C=COC(F)(F)F	51.7
[O]C=COc1ccccc1	[O-]C=COc1ccccc1	44.0
[O]C=C[SiH3]	[O-]C=C[SiH3]	55.9
[C]#CC=COCC=C	[C-]#CC=COCC=C	64.8
[C]#CC=COCCC#N	[C-]#CC=COCCC#N	76.1
[C]#CC=COCCc1ccccc1	[C-]#CC=COCCc1ccccc1	69.8
[C]#CC=COCO	[C-]#CC=COCO	73.9